## Enthalpies of isomers (calculated, isolated molecules, 298.15 K, machine-learned potential, ±0.03 eV)

### C14H22N2O2S2

isomer: enthalpy above the lowest of these (eV)
O=S(=O)(N[C@H]1CC[C@@H]2CCCC[C@H]2NC1)c1cccs1: 0.000
C#C[C@]1(NS(=O)(=O)[C@H]2CC[C@@H]3CCS[C@@H]3C2)CCNC1: 1.391

### C12H14S

c1cc2c(c3c1CCC3)CCSC2: 0.000
S[C@H]1C=CCC[C@@H]1c1ccccc1: 0.628
CSC1=CCC[C@H]1c1ccccc1: 0.798
C=CC/C=C/c1cccc(SC)c1: 1.504
CS/C=C(/c1ccccc1)C1CC1: 1.726
C1=C(c2cccs2)C[C@H]1C1CCC1: 2.609